## Bond strengths (calculated, isolated molecules, 298.15 K, some bonds left out, ±2 kJ/mol)

### C=Cc1cc(C2CC2)no1

| bond | radicals formed | bond dissociation enthalpy (kJ/mol) |
| --- | --- | --- |
| C-C | [CH]=C + [c]1cc(C2CC2)no1 | 519 |
| C-H | C=Cc1[c]c(C2CC2)no1 + [H] | 505 |
| C-C | C=Cc1c[c]no1 + [CH]1CC1 | 497 |
| C-H | [CH]=Cc1cc(C2CC2)no1 + [H] | 471 |
| C-H | C=Cc1cc(C2[CH]C2)no1 + [H] | 458 |
| C-H | C=[C]c1cc(C2CC2)no1 + [H] | 443 |
| C-H | C=Cc1cc([C]2CC2)no1 + [H] | 427 |

### C=Cc1cc(CC)on1

| bond | radicals formed | bond dissociation enthalpy (kJ/mol) |
| --- | --- | --- |
| C-C | [CH]=C + CCc1c[c]no1 | 507 |
| C-H | C=Cc1[c]c(CC)on1 + [H] | 506 |
| C-H | [CH]=Cc1cc(CC)on1 + [H] | 467 |
| C-C | C=Cc1c[c]on1 + [CH2]C | 466 |
| C-H | C=[C]c1cc(CC)on1 + [H] | 452 |
| C-H | [CH2]Cc1cc(C=C)no1 + [H] | 428 |
| C-H | C=Cc1cc([CH]C)on1 + [H] | 364 |
| C-C | [CH2]c1cc(C=C)no1 + [CH3] | 326 |

### C=Cc1cc(CO)no1

| bond | radicals formed | bond dissociation enthalpy (kJ/mol) |
| --- | --- | --- |
| C-C | [CH]=C + OCc1c[c]on1 | 521 |
| C-H | C=Cc1[c]c(CO)no1 + [H] | 509 |
| C-H | [CH]=Cc1cc(CO)no1 + [H] | 473 |
| C-H | C=[C]c1cc(CO)no1 + [H] | 445 |
| O-H | C=Cc1cc(C[O])no1 + [H] | 444 |
| C-C | C=Cc1c[c]no1 + [CH2]O | 439 |
| C-O | [CH2]c1cc(C=C)on1 + [OH] | 351 |
| C-H | C=Cc1cc([CH]O)no1 + [H] | 347 |

### C=Cc1cc(Cc2ccccc2)on1

| bond | radicals formed | bond dissociation enthalpy (kJ/mol) |
| --- | --- | --- |
| C-C | [CH]=C + [c]1cc(Cc2ccccc2)on1 | 509 |
| C-H | C=Cc1[c]c(Cc2ccccc2)on1 + [H] | 508 |
| C-H | C=Cc1cc(Cc2cc[c]cc2)on1 + [H] | 473 |
| C-H | C=Cc1cc(Cc2[c]cccc2)on1 + [H] | 473 |
| C-H | C=Cc1cc(Cc2c[c]ccc2)on1 + [H] | 472 |
| C-H | [CH]=Cc1cc(Cc2ccccc2)on1 + [H] | 468 |
| C-H | C=[C]c1cc(Cc2ccccc2)on1 + [H] | 453 |
| C-C | C=Cc1c[c]on1 + [CH2]c1ccccc1 | 418 |
| C-C | [CH2]c1cc(C=C)no1 + [c]1ccccc1 | 380 |
| C-H | C=Cc1cc([CH]c2ccccc2)on1 + [H] | 344 |

### C=Cc1cc(OC(F)(F)F)on1

| bond | radicals formed | bond dissociation enthalpy (kJ/mol) |
| --- | --- | --- |
| C-F | C=Cc1cc(O[C](F)F)on1 + [F] | 533 |
| C-H | C=Cc1[c]c(OC(F)(F)F)on1 + [H] | 513 |
| C-C | [CH]=C + FC(F)(F)Oc1c[c]no1 | 511 |
| C-O | C=Cc1c[c]on1 + [O]C(F)(F)F | 475 |
| C-H | [CH]=Cc1cc(OC(F)(F)F)on1 + [H] | 468 |
| C-H | C=[C]c1cc(OC(F)(F)F)on1 + [H] | 455 |
| C-O | C=Cc1cc([O])on1 + F[C](F)F | 285 |

### C=Cc1cc(S)on1

| bond | radicals formed | bond dissociation enthalpy (kJ/mol) |
| --- | --- | --- |
| C-H | [CH]=Cc1cc(S)on1 + [H] | 467 |
| C-H | C=[C]c1cc(S)on1 + [H] | 453 |
| C-S | C=Cc1c[c]on1 + [SH] | 390 |
| S-H | C=Cc1cc([S])on1 + [H] | 328 |

### CC#Cc1cc(C(C)(C)C)on1

| bond | radicals formed | bond dissociation enthalpy (kJ/mol) |
| --- | --- | --- |
| C-C | [C]#CC + CC(C)(C)c1c[c]no1 | 594 |
| C-C | [CH3] + [C]#Cc1cc(C(C)(C)C)on1 | 528 |
| C-H | CC#Cc1[c]c(C(C)(C)C)on1 + [H] | 509 |
| C-C | CC#Cc1c[c]on1 + C[C](C)C | 457 |
| C-H | [CH2]C(C)(C)c1cc(C#CC)no1 + [H] | 431 |
| C-H | [CH2]C#Cc1cc(C(C)(C)C)on1 + [H] | 374 |
| C-C | CC#Cc1cc([C](C)C)on1 + [CH3] | 315 |

### CC#Cc1cc(CC(=O)O)on1

| bond | radicals formed | bond dissociation enthalpy (kJ/mol) |
| --- | --- | --- |
| C-C | [C]#CC + O=C(O)Cc1c[c]no1 | 590 |
| C-C | [CH3] + [C]#Cc1cc(CC(=O)O)on1 | 534 |
| C-H | CC#Cc1[c]c(CC(=O)O)on1 + [H] | 509 |
| O-H | CC#Cc1cc(CC([O])=O)on1 + [H] | 459 |
| C-O | CC#Cc1cc(C[C]=O)on1 + [OH] | 456 |
| C-C | CC#Cc1c[c]on1 + [CH2]C(=O)O | 438 |
| C-H | [CH2]C#Cc1cc(CC(=O)O)on1 + [H] | 373 |
| C-H | CC#Cc1cc([CH]C(=O)O)on1 + [H] | 344 |
| C-C | [CH2]c1cc(C#CC)no1 + O=[C]O | 324 |